## Conformers (calculated, isolated molecules, atoms numbered as in the SMILES, hydrogens last, from a machine-learned potential, ±0.4 kJ/mol)

### O=C(OCOc1cnn[nH]1)[C@@H]1CCOC1

| conformer | shape | energy above the lowest (kJ/mol) |
| --- | --- | --- |
| 1 | O1-C2-O3-C4 11°; C2-O3-C4-O5 76°; O3-C4-O5-C6 67°; C4-O5-C6-C7 92°; O1-C2-C11-C12 -26°; hydrogen bond N10-H···O14 1.88 Å | 0.0 |
| 2 | O1-C2-O3-C4 9°; C2-O3-C4-O5 104°; O3-C4-O5-C6 -76°; C4-O5-C6-C7 -99°; O1-C2-C11-C12 -32°; hydrogen bond N10-H···O14 1.89 Å | 0.9 |
| 3 | O1-C2-O3-C4 -8°; C2-O3-C4-O5 -113°; O3-C4-O5-C6 74°; C4-O5-C6-C7 100°; O1-C2-C11-C12 -161°; hydrogen bond N10-H···O14 1.85 Å | 2.5 |
| 4 | O1-C2-O3-C4 7°; C2-O3-C4-O5 79°; O3-C4-O5-C6 67°; C4-O5-C6-C7 -9°; O1-C2-C11-C12 12° | 11.9 |

### CC(C)(CF)[C@H]1CC[C@@H](C(F)(F)Cl)CC1

| conformer | shape | energy above the lowest (kJ/mol) |
| --- | --- | --- |
| 1 | C1-C2-C4-F5 -63°; C1-C2-C6-C7 -61°; C8-C9-C10-F11 63°; C2 on C6 equatorial; C10 on C9 axial | 0.0 |
| 2 | C1-C2-C4-F5 -178°; C1-C2-C6-C7 -54°; C8-C9-C10-F11 -172° | 6.3 |
| 3 | C1-C2-C4-F5 -178°; C1-C2-C6-C7 -53°; C8-C9-C10-F11 -172° | 8.0 |
| 4 | C1-C2-C4-F5 62°; C1-C2-C6-C7 -54°; C8-C9-C10-F11 -172° | 9.5 |
| 5 | C1-C2-C4-F5 -171°; C1-C2-C6-C7 -177°; C8-C9-C10-F11 66° | 12.0 |

### CC(C)(CF)[C@H]1CC[C@H](C(F)(F)Cl)CC1

| conformer | shape | energy above the lowest (kJ/mol) |
| --- | --- | --- |
| 1 | C1-C2-C4-F5 66°; C1-C2-C6-C7 59°; C8-C9-C10-F11 176°; C2 on C6 equatorial; C10 on C9 equatorial | 0.0 |
| 2 | C1-C2-C4-F5 66°; C1-C2-C6-C7 59°; C8-C9-C10-F11 -63°; C2 on C6 equatorial; C10 on C9 equatorial | 1.3 |
| 3 | C1-C2-C4-F5 -65°; C1-C2-C6-C7 43°; C8-C9-C10-F11 58°; C2 on C6 equatorial; C10 on C9 equatorial | 1.5 |
| 4 | C1-C2-C4-F5 -62°; C1-C2-C6-C7 -60°; C8-C9-C10-F11 -179°; C2 on C6 equatorial; C10 on C9 equatorial | 4.0 |
| 5 | C1-C2-C4-F5 178°; C1-C2-C6-C7 -73°; C8-C9-C10-F11 54° | 22.3 |